Calculated positions (Å) and forces (eV/Å, ±0.009), distorted molecules. Atoms in the order of the SMILES, hydrogens last

# N#Cc1ccc(/C=C\OC[N+](=O)[O-])cc1

Energy above the relaxed shape: 6.906 eV

23
positions, forces
N 4.530 3.524 0.774 -1.974 -4.982 0.322
C 3.894 2.478 0.794 1.927 7.843 -0.852
C 2.687 1.744 0.661 20.136 -8.784 8.594
C 1.653 1.977 0.210 -18.329 2.699 -6.813
C 0.604 0.944 0.194 -1.436 0.836 -0.778
C 0.827 -0.372 0.558 1.789 1.509 0.587
C -0.092 -1.411 0.578 -6.599 -2.571 -1.128
C -1.507 -1.503 0.176 8.373 0.634 2.300
O -1.982 -0.455 -0.378 -2.953 4.611 -2.471
C -3.256 -0.489 -0.919 -5.494 0.650 5.318
N -3.363 -1.051 -2.178 -2.357 -2.177 -6.704
O -4.556 -1.107 -2.903 4.547 0.622 3.773
O -2.315 -1.469 -2.636 -0.609 -0.152 -0.231
C 2.102 -0.733 1.067 3.686 5.419 -0.410
C 3.171 0.349 1.125 -10.268 -1.375 -2.625
H 1.408 2.966 -0.138 -0.280 0.118 -0.140
H -0.484 1.132 -0.094 1.964 0.377 0.188
H 0.244 -2.353 0.941 0.305 -0.534 0.321
H -1.990 -2.382 0.090 -1.607 -2.854 0.074
H -3.967 -1.251 -0.162 1.766 2.052 -2.125
H -3.999 0.508 -1.016 2.820 -2.101 0.742
H 2.332 -1.681 1.439 0.191 -1.347 0.327
H 4.018 0.051 1.520 4.399 -0.497 1.726

# C#C/C=C/C#CC

Energy above the relaxed shape: 0.320 eV

13
positions, forces
C 1.544 3.003 2.551 -1.681 -2.373 -2.443
C 0.997 2.238 1.759 0.753 1.035 0.953
C 0.315 1.414 0.808 -0.144 -0.019 0.112
C 0.614 0.117 0.583 0.058 0.213 0.549
C -0.094 -0.730 -0.306 2.437 3.303 3.263
C -0.604 -1.447 -1.065 -2.706 -3.385 -4.060
C -1.305 -2.284 -2.064 1.234 2.463 -0.532
H 2.043 3.562 3.246 0.809 1.036 1.159
H -0.527 1.853 0.285 0.097 0.086 -0.031
H 1.406 -0.331 1.166 0.135 -0.036 -0.064
H -0.866 -2.169 -3.073 -0.156 -0.017 0.596
H -2.326 -2.009 -2.108 -1.023 0.355 -0.105
H -1.255 -3.262 -1.779 0.187 -2.662 0.604

# C[S@](=O)[C@@H]1CC[C@@H](CC(=O)O)C1

Energy above the relaxed shape: 1.173 eV

26
positions, forces
C 1.772 2.393 -2.461 -1.132 -0.004 -0.391
S 1.145 2.244 -0.738 3.305 0.817 1.098
O 2.359 2.741 0.131 -2.532 -0.870 -1.540
C 1.226 0.423 -0.659 -1.151 0.474 -1.519
C 0.047 -0.123 -1.588 0.601 -0.849 1.352
C -0.777 -1.045 -0.604 5.016 0.434 0.562
C -0.554 -0.317 0.730 2.203 -3.082 1.688
C -0.843 -1.190 1.976 -1.108 0.162 -0.649
C -2.353 -1.482 2.074 -0.404 2.172 -0.976
O -3.255 -0.929 1.413 2.174 -1.665 1.525
O -2.577 -2.313 3.086 -2.635 -0.423 -0.056
C 0.965 -0.029 0.762 -1.940 -0.772 -3.172
H 0.965 1.966 -3.152 1.343 0.422 0.805
H 1.848 3.487 -2.661 0.131 -0.899 0.198
H 2.758 1.874 -2.515 -0.863 0.445 -0.040
H 2.174 0.189 -1.095 0.728 -0.241 0.124
H 0.435 -0.604 -2.500 -0.261 0.113 0.454
H -0.555 0.723 -1.860 -0.528 0.354 -0.359
H -1.740 -1.170 -0.824 -3.856 -0.294 -1.077
H -0.292 -2.075 -0.575 -0.461 1.199 0.131
H -1.083 0.563 0.841 -1.289 1.866 -0.217
H -0.512 -0.721 2.927 -0.363 -0.085 -0.572
H -0.312 -2.148 1.928 -0.100 0.123 -0.114
H -3.586 -2.380 3.103 1.763 -0.081 0.211
H 1.514 -0.904 0.923 0.650 -1.614 0.291
H 1.310 0.652 1.425 0.710 2.298 2.243

# C=CCCC(=O)Br

Energy above the relaxed shape: 1.014 eV

14
positions, forces
C -2.270 0.766 0.814 -0.840 -0.615 1.480
C -1.270 0.867 -0.018 2.368 0.584 -2.523
C -0.335 -0.259 -0.480 -0.281 0.821 3.384
C 1.147 0.034 0.060 -3.879 -1.793 -5.108
C 1.932 -1.069 -0.386 2.280 -4.606 -1.545
O 1.684 -2.097 -0.989 0.316 2.987 1.551
Br 3.901 -0.821 0.190 -0.748 -0.012 -0.205
H -2.796 1.689 1.157 0.164 -1.325 -0.253
H -2.423 -0.277 1.203 -0.467 1.407 0.025
H -0.999 1.829 -0.499 -0.353 -0.379 0.549
H -0.695 -1.191 -0.038 0.185 -0.039 0.093
H -0.335 -0.423 -1.501 0.093 0.075 -2.106
H 1.505 0.860 -0.436 0.928 2.254 -0.514
H 1.101 0.069 1.033 0.233 0.641 5.171

# CC(=O)O[C@H]([SiH3])CS

Energy above the relaxed shape: 1.045 eV

18
positions, forces
C 0.718 -2.020 -1.918 2.624 2.276 0.360
C 0.784 -1.189 -0.579 -0.745 -1.383 -3.014
O 1.091 -1.725 0.425 0.787 -0.410 2.336
O 0.356 0.066 -0.673 -0.071 -1.387 -2.577
C 0.306 0.819 0.469 3.158 -2.241 4.091
Si -0.548 -0.092 2.003 1.828 -1.237 -1.418
C -0.270 2.052 0.126 -3.177 3.590 2.814
S -2.088 1.946 -0.278 0.932 -0.066 -0.026
H 0.724 -1.270 -2.755 0.037 -1.063 0.550
H 1.645 -2.710 -1.943 -1.736 1.137 -0.014
H -0.192 -2.549 -1.902 -0.950 -0.795 -0.056
H 1.430 0.943 0.813 -1.897 0.141 -0.439
H -1.238 0.848 2.755 -1.244 1.381 0.836
H 0.503 -0.593 2.931 -0.188 -0.012 -0.256
H -1.362 -1.191 1.452 -0.183 0.110 0.221
H 0.218 2.573 -0.608 1.112 1.103 -2.127
H -0.255 2.763 1.032 -0.028 -1.086 -1.170
H -1.841 1.160 -1.329 -0.258 -0.058 -0.111

# C[Si](C)(C)[C@H]1CCC=C[C@@H]1CF

Energy above the relaxed shape: 6.265 eV

31
positions, forces
C -1.221 -2.485 0.728 -1.271 -3.687 5.000
Si -0.638 -1.345 -0.418 0.282 5.632 -4.401
C -2.195 -0.249 -1.061 7.069 3.380 4.515
C 0.225 -1.960 -1.967 -3.946 -4.022 0.036
C 0.677 -0.066 0.244 -0.288 -6.889 6.376
C 1.678 0.560 -0.518 6.309 -2.581 -0.406
C 1.109 1.473 -1.364 -5.316 4.947 -0.262
C 0.211 2.419 -0.482 -0.597 1.802 -2.937
C -0.266 1.989 0.646 -2.788 3.954 4.698
C 0.149 0.781 1.360 -4.333 -0.448 -2.091
C 0.864 1.131 2.501 7.535 -3.718 1.173
F 1.135 -0.156 3.413 -0.842 2.480 -1.877
H -0.372 -3.181 1.100 -1.185 1.221 -0.275
H -1.693 -1.959 1.692 1.316 -0.906 -1.949
H -2.031 -3.233 0.482 0.786 1.038 -0.406
H -1.861 0.437 -1.791 0.302 0.669 -0.866
H -2.846 -0.837 -1.372 -6.125 -5.103 -2.914
H -2.531 0.319 -0.194 -0.253 0.034 -0.052
H 0.494 -1.454 -2.840 0.313 1.448 -0.867
H -0.743 -2.816 -2.506 2.926 2.144 1.637
H 1.037 -2.580 -1.642 0.532 -0.693 -0.151
H 1.224 -0.868 1.036 -0.674 1.040 -2.189
H 2.286 -0.110 -1.185 -0.673 -0.332 0.718
H 2.560 1.012 0.053 -1.415 -0.241 -0.120
H 1.738 2.122 -1.791 2.702 2.087 -2.036
H 0.401 1.149 -2.101 -0.047 -0.856 -0.584
H -0.246 3.435 -0.859 1.308 -2.117 0.396
H -0.945 2.780 1.371 1.679 -2.062 -2.268
H -0.769 0.390 1.852 -0.033 -0.460 -0.887
H 0.507 1.795 3.143 -2.121 2.624 2.631
H 1.934 1.436 2.263 -1.150 -0.384 0.359

# OC(O)Cc1ccc(F)cc1

Energy above the relaxed shape: 0.276 eV

20
positions, forces
O -1.927 -1.593 0.529 0.014 -0.031 0.047
C -1.058 -1.313 1.590 -0.016 0.009 0.007
O -1.413 -0.116 2.242 -0.005 -0.009 -0.011
C 0.394 -1.168 1.147 0.002 0.004 0.008
C 0.559 -0.156 0.046 0.005 0.021 0.014
C 0.603 -0.563 -1.286 -0.002 0.034 0.028
C 0.712 0.361 -2.322 0.038 0.335 -0.363
C 0.776 1.701 -1.998 0.195 1.741 -1.889
F 0.891 2.697 -3.086 -0.269 -2.410 2.618
C 0.736 2.148 -0.689 0.044 0.355 -0.343
C 0.625 1.210 0.330 -0.008 -0.057 -0.025
H -1.778 -0.925 -0.147 -0.009 0.030 -0.044
H -1.160 -2.162 2.268 0.005 0.000 -0.003
H -2.347 -0.177 2.455 0.009 0.002 -0.002
H 0.983 -0.887 2.020 0.000 0.000 -0.007
H 0.736 -2.145 0.808 -0.001 0.002 -0.007
H 0.558 -1.618 -1.522 0.001 0.004 -0.015
H 0.752 0.054 -3.356 -0.002 -0.020 -0.003
H 0.791 3.207 -0.483 -0.005 -0.023 0.017
H 0.577 1.540 1.358 0.004 0.013 -0.026

# C[C@H](CCCl)C(=O)OO

Energy above the relaxed shape: 0.697 eV

18
positions, forces
C 1.330 -0.846 1.229 -0.020 0.004 0.011
C 0.328 0.066 0.518 -0.031 -0.003 0.001
C -1.087 -0.487 0.620 0.098 -0.686 -0.320
C -2.150 0.392 -0.004 0.190 -5.043 -2.708
Cl -2.241 1.788 0.719 -0.464 6.868 3.547
C 0.735 0.181 -0.927 -0.009 -0.005 0.022
O 0.415 -0.554 -1.832 0.009 -0.024 -0.026
O 1.568 1.219 -1.112 0.019 0.027 -0.004
O 2.019 1.270 -2.476 -0.010 -0.011 -0.007
H 1.308 -1.846 0.798 -0.003 0.007 0.001
H 2.342 -0.455 1.151 0.017 0.008 -0.003
H 1.071 -0.918 2.284 -0.001 -0.007 -0.007
H 0.373 1.063 0.956 0.035 0.008 0.007
H -1.123 -1.457 0.120 0.091 -0.055 0.062
H -1.322 -0.647 1.673 -0.028 0.050 0.013
H -3.133 -0.062 0.081 0.079 -0.568 -0.309
H -1.944 0.595 -1.051 0.023 -0.580 -0.286
H 1.524 0.509 -2.848 0.008 0.009 0.006